Conformers (computed, gas phase, atoms numbered as in the SMILES, hydrogens last, ±0.1 kcal/mol)

Cc1ccc([C@@H](O)[C@@H](C)O)cc1:

| conformer | shape | energy above the lowest (kcal/mol) |
| --- | --- | --- |
| 1 | C4-C5-C6-O7 136°; C5-C6-O7-H19 -58°; C5-C6-C8-C9 62°; C6-C8-O10-H24 47°; hydrogen bond O10-H···O7 2.18 Å | 0.00 |
| 2 | C4-C5-C6-O7 164°; C5-C6-O7-H19 87°; C5-C6-C8-C9 173°; C6-C8-O10-H24 64°; hydrogen bond O7-H···O10 2.21 Å | 0.95 |
| 3 | C4-C5-C6-O7 139°; C5-C6-O7-H19 166°; C5-C6-C8-C9 63°; C6-C8-O10-H24 172°; hydrogen bond O7-H···O10 2.12 Å | 1.07 |
| 4 | C4-C5-C6-O7 -31°; C5-C6-O7-H19 -61°; C5-C6-C8-C9 -62°; C6-C8-O10-H24 -70° | 2.06 |
| 5 | C4-C5-C6-O7 140°; C5-C6-O7-H19 -175°; C5-C6-C8-C9 71°; C6-C8-O10-H24 88° | 2.20 |

Cc1ccc([C@@H](O)[C@H](C)O)cc1:

| conformer | shape | energy above the lowest (kcal/mol) |
| --- | --- | --- |
| 1 | C4-C5-C6-O7 136°; C5-C6-O7-H19 -43°; C5-C6-C8-C9 53°; C6-C8-O10-H24 -52° | 0.00 |
| 2 | C4-C5-C6-O7 163°; C5-C6-O7-H19 172°; C5-C6-C8-C9 -60°; C6-C8-O10-H24 165°; hydrogen bond O7-H···O10 2.22 Å | 0.09 |
| 3 | C4-C5-C6-O7 157°; C5-C6-O7-H19 -67°; C5-C6-C8-C9 -61°; C6-C8-O10-H24 52° | 0.27 |
| 4 | C4-C5-C6-O7 147°; C5-C6-O7-H19 90°; C5-C6-C8-C9 57°; C6-C8-O10-H24 70°; hydrogen bond O7-H···O10 2.19 Å | 0.31 |
| 5 | C4-C5-C6-O7 139°; C5-C6-O7-H19 -53°; C5-C6-C8-C9 176°; C6-C8-O10-H24 -59° | 0.35 |

Cc1ccc([C@@H](O)[C@H](O)CBr)cc1:

| conformer | shape | energy above the lowest (kcal/mol) |
| --- | --- | --- |
| 1 | C4-C5-C6-O7 141°; C5-C6-O7-H20 163°; C5-C6-C8-O9 -173°; C6-C8-O9-H22 -80°; C6-C8-C10-Br11 66°; hydrogen bond O7-H···O9 2.18 Å | 0.00 |
| 2 | C4-C5-C6-O7 140°; C5-C6-O7-H20 -64°; C5-C6-C8-O9 -178°; C6-C8-O9-H22 43°; C6-C8-C10-Br11 59°; hydrogen bond O9-H···O7 2.16 Å | 0.82 |
| 3 | C4-C5-C6-O7 143°; C5-C6-O7-H20 -48°; C5-C6-C8-O9 -71°; C6-C8-O9-H22 -43°; C6-C8-C10-Br11 -68°; hydrogen bond O9-H···O7 2.13 Å | 1.56 |
| 4 | C4-C5-C6-O7 -47°; C5-C6-O7-H20 -58°; C5-C6-C8-O9 -178°; C6-C8-O9-H22 50°; C6-C8-C10-Br11 -173°; hydrogen bond O9-H···O7 2.19 Å | 2.28 |
| 5 | C4-C5-C6-O7 141°; C5-C6-O7-H20 170°; C5-C6-C8-O9 -177°; C6-C8-O9-H22 171°; C6-C8-C10-Br11 62°; hydrogen bond O7-H···O9 2.18 Å | 2.69 |

Cc1ccc([C@@H](O)[C@@H](O)CCC#N)cc1:

| conformer | shape | energy above the lowest (kcal/mol) |
| --- | --- | --- |
| 1 | C4-C5-C6-O7 137°; C5-C6-O7-H22 -46°; C5-C6-C8-O9 -69°; C6-C8-O9-H24 -53°; C6-C8-C10-C11 176° | 0.00 |
| 2 | C4-C5-C6-O7 162°; C5-C6-O7-H22 -68°; C5-C6-C8-O9 176°; C6-C8-O9-H24 46°; C6-C8-C10-C11 179°; hydrogen bond O9-H···O7 2.23 Å | 0.19 |
| 3 | C4-C5-C6-O7 138°; C5-C6-O7-H22 -49°; C5-C6-C8-O9 59°; C6-C8-O9-H24 -62°; C6-C8-C10-C11 179° | 0.20 |
| 4 | C4-C5-C6-O7 -16°; C5-C6-O7-H22 169°; C5-C6-C8-O9 -178°; C6-C8-O9-H24 -79°; C6-C8-C10-C11 -179°; hydrogen bond O7-H···O9 2.25 Å | 0.31 |
| 5 | C4-C5-C6-O7 -24°; C5-C6-O7-H22 -64°; C5-C6-C8-O9 177°; C6-C8-O9-H24 46°; C6-C8-C10-C11 -179°; hydrogen bond O9-H···O7 2.21 Å | 0.56 |

Cc1ccc([C@@H](O)[C@H](O)CCC#N)cc1:

| conformer | shape | energy above the lowest (kcal/mol) |
| --- | --- | --- |
| 1 | C4-C5-C6-O7 133°; C5-C6-O7-H22 -56°; C5-C6-C8-O9 -178°; C6-C8-O9-H24 49°; C6-C8-C10-C11 180°; hydrogen bond O9-H···O7 2.19 Å | 0.00 |
| 2 | C4-C5-C6-O7 -15°; C5-C6-O7-H22 81°; C5-C6-C8-O9 -69°; C6-C8-O9-H24 68°; C6-C8-C10-C11 179°; hydrogen bond O7-H···O9 2.24 Å | 0.94 |
| 3 | C4-C5-C6-O7 -54°; C5-C6-O7-H22 -54°; C5-C6-C8-O9 -180°; C6-C8-O9-H24 48°; C6-C8-C10-C11 -80°; hydrogen bond O9-H···O7 2.17 Å | 1.52 |
| 4 | C4-C5-C6-O7 -17°; C5-C6-O7-H22 81°; C5-C6-C8-O9 -66°; C6-C8-O9-H24 66°; C6-C8-C10-C11 -55°; hydrogen bond O7-H···O9 2.27 Å | 1.56 |
| 5 | C4-C5-C6-O7 134°; C5-C6-O7-H22 165°; C5-C6-C8-O9 -174°; C6-C8-O9-H24 169°; C6-C8-C10-C11 -159°; hydrogen bond O7-H···O9 2.10 Å | 1.83 |

Cc1ccc([C@@H](O)[C@@H](O)CCO)cc1:

| conformer | shape | energy above the lowest (kcal/mol) |
| --- | --- | --- |
| 1 | C4-C5-C6-O7 165°; C5-C6-O7-H21 170°; C5-C6-C8-O9 179°; C6-C8-O9-H23 161°; C6-C8-C10-C11 174°; hydrogen bond O7-H···O9 2.18 Å; hydrogen bond O9-H···O12 1.91 Å | 0.00 |
| 2 | C4-C5-C6-O7 -46°; C5-C6-O7-H21 -42°; C5-C6-C8-O9 -70°; C6-C8-O9-H23 -50°; C6-C8-C10-C11 175°; hydrogen bond O9-H···O7 2.18 Å; hydrogen bond O12-H···O9 1.98 Å | 0.95 |
| 3 | C4-C5-C6-O7 157°; C5-C6-O7-H21 -67°; C5-C6-C8-O9 176°; C6-C8-O9-H23 47°; C6-C8-C10-C11 179°; hydrogen bond O9-H···O7 2.21 Å; hydrogen bond O12-H···O9 2.00 Å | 1.19 |
| 4 | C4-C5-C6-O7 -42°; C5-C6-O7-H21 -54°; C5-C6-C8-O9 59°; C6-C8-O9-H23 -54°; C6-C8-C10-C11 -61°; hydrogen bond O12-H···O9 1.97 Å | 2.07 |
| 5 | C4-C5-C6-O7 166°; C5-C6-O7-H21 171°; C5-C6-C8-O9 -178°; C6-C8-O9-H23 -171°; C6-C8-C10-C11 -158°; hydrogen bond O7-H···O9 2.19 Å; hydrogen bond O9-H···O12 2.25 Å | 2.17 |